Heats of reaction (computed, gas phase, 298.15 K, ±0.6 kcal/mol):

reaction	type	reaction enthalpy (kcal/mol)	ΔG (kcal/mol)
CC#CCCO + O[N+](=O)[O-] → CC#CCCO[N+](=O)[O-] + O	reverse of the hydrolysis of the nitrate	-4.6	-3.2
CC=CCCO[N+](=O)[O-] → CC#CCCO[N+](=O)[O-] + [H][H]	reverse of the hydrogenation of the C#C bond to C=C	38.9	29.5
CC#CC(Cl)CO[N+](=O)[O-] + Cl → CC#CCCO[N+](=O)[O-] + ClCl	reverse of the chlorination of a saturated carbon	25.8	25.2
C#CC + CCCO[N+](=O)[O-] → CC#CCCO[N+](=O)[O-] + C	reverse of the exchange of groups with methane	-5.1	-4.7
CC + CC(NC=O)O[N+](=O)[O-] → CC(=O)NC(C)O[N+](=O)[O-] + C	reverse of the exchange of groups with methane	-9.5	-9.4
CC(=O)NC(C)O + O[N+](=O)[O-] → CC(=O)NC(C)O[N+](=O)[O-] + O	reverse of the hydrolysis of the nitrate	-0.7	0.3
CC(=O)NC(C)(Cl)O[N+](=O)[O-] + Cl → CC(=O)NC(C)O[N+](=O)[O-] + ClCl	reverse of the chlorination of a saturated carbon	24.8	23.6
CC(=O)NC(CCl)O[N+](=O)[O-] + Cl → CC(=O)NC(C)O[N+](=O)[O-] + ClCl	reverse of the chlorination of a saturated carbon	26.5	25.8
CCOC(C)=O + CO[N+](=O)[O-] → CC(=O)OCCO[N+](=O)[O-] + C	reverse of the exchange of groups with methane	-3.6	-0.5
O=C(CCl)OCCO[N+](=O)[O-] + Cl → CC(=O)OCCO[N+](=O)[O-] + ClCl	reverse of the chlorination of a saturated carbon	22.6	21.7
CC(=O)O + O=[N+]([O-])OCCO → CC(=O)OCCO[N+](=O)[O-] + O	reverse of the hydrolysis of the C(=O)-O bond	-3.3	-1.1
CC + O=COCCO[N+](=O)[O-] → CC(=O)OCCO[N+](=O)[O-] + C	reverse of the exchange of groups with methane	-10.6	-10.3
CC + O=[N+]([O-])OCCCO → CC(CCO)O[N+](=O)[O-] + C	reverse of the exchange of groups with methane	-6.6	-5.4
O=[N+]([O-])OC(CCl)CCO + Cl → CC(CCO)O[N+](=O)[O-] + ClCl	reverse of the chlorination of a saturated carbon	26.3	25.7
CC(C)O[N+](=O)[O-] + CCO → CC(CCO)O[N+](=O)[O-] + C	reverse of the exchange of groups with methane	-3.0	-0.9
CC(CC=O)O[N+](=O)[O-] + [H][H] → CC(CCO)O[N+](=O)[O-]	reverse of the loss of hydrogen from the alcohol	-18.2	-9.6
CC(Cl)(CO)O[N+](=O)[O-] + Cl → CC(CO)O[N+](=O)[O-] + ClCl	reverse of the chlorination of a saturated carbon	27.3	26.5
CC(C=O)O[N+](=O)[O-] + [H][H] → CC(CO)O[N+](=O)[O-]	reverse of the loss of hydrogen from the alcohol	-20.8	-12.0
CC(C)O[N+](=O)[O-] + CO → CC(CO)O[N+](=O)[O-] + C	reverse of the exchange of groups with methane	-5.4	-3.4
CC(O[N+](=O)[O-])C(O)Cl + Cl → CC(CO)O[N+](=O)[O-] + ClCl	reverse of the chlorination of a saturated carbon	31.0	30.2
CC + O=[N+]([O-])OCF → CC(F)O[N+](=O)[O-] + C	reverse of the exchange of groups with methane	-9.5	-8.6
O=[N+]([O-])OC(F)CCl + Cl → CC(F)O[N+](=O)[O-] + ClCl	reverse of the chlorination of a saturated carbon	23.8	23.5
CC(F)(Cl)O[N+](=O)[O-] + Cl → CC(F)O[N+](=O)[O-] + ClCl	reverse of the chlorination of a saturated carbon	25.0	24.1
CC(O)F + O[N+](=O)[O-] → CC(F)O[N+](=O)[O-] + O	reverse of the hydrolysis of the nitrate	-1.0	0.2
CC + O=[N+]([O-])OCB(O)O → CC(O[N+](=O)[O-])B(O)O + C	reverse of the exchange of groups with methane	-3.0	-1.7
CC(Cl)(O[N+](=O)[O-])B(O)O + Cl → CC(O[N+](=O)[O-])B(O)O + ClCl	reverse of the chlorination of a saturated carbon	32.9	31.6
O=[N+]([O-])OC(CCl)B(O)O + Cl → CC(O[N+](=O)[O-])B(O)O + ClCl	reverse of the chlorination of a saturated carbon	29.1	28.7
CC(O)B(O)O + O[N+](=O)[O-] → CC(O[N+](=O)[O-])B(O)O + O	reverse of the hydrolysis of the nitrate	-3.9	-2.2
CC(O)C(F)F + O[N+](=O)[O-] → CC(O[N+](=O)[O-])C(F)F + O	reverse of the hydrolysis of the nitrate	-1.7	-0.4
CC(Cl)(O[N+](=O)[O-])C(F)F + Cl → CC(O[N+](=O)[O-])C(F)F + ClCl	reverse of the chlorination of a saturated carbon	25.5	24.4
O=[N+]([O-])OC(CCl)C(F)F + Cl → CC(O[N+](=O)[O-])C(F)F + ClCl	reverse of the chlorination of a saturated carbon	24.5	24.1
CC + O=[N+]([O-])OCC(F)F → CC(O[N+](=O)[O-])C(F)F + C	reverse of the exchange of groups with methane	-7.0	-5.9